**Computed electron affinities of radicals (gas phase, 298.15 K, machine-learned potential, ±0.4 kcal/mol)**

radical,anion,electron affinity (kcal/mol)
CCOC(=O)[CH]F,CCOC(=O)[CH-]F,37.3